**Conformers, computed (gas phase, atoms numbered as in the SMILES, hydrogens last, ±0.4 kJ/mol)**

**N#CC[C@H](F)COC(F)(F)F**

| conformer | shape | ΔE (kJ/mol) |
| --- | --- | --- |
| 1 | C2-C3-C4-F5 -177°; C3-C4-C6-O7 50°; C4-C6-O7-C8 172°; C6-O7-C8-F9 177° | 0.00 |
| 2 | C2-C3-C4-F5 64°; C3-C4-C6-O7 -59°; C4-C6-O7-C8 -102°; C6-O7-C8-F9 -63° | 3.79 |
| 3 | C2-C3-C4-F5 -173°; C3-C4-C6-O7 -172°; C4-C6-O7-C8 -174°; C6-O7-C8-F9 -178° | 3.97 |
| 4 | C2-C3-C4-F5 -66°; C3-C4-C6-O7 -65°; C4-C6-O7-C8 -177°; C6-O7-C8-F9 -60° | 4.69 |
| 5 | C2-C3-C4-F5 -175°; C3-C4-C6-O7 -177°; C4-C6-O7-C8 102°; C6-O7-C8-F9 -57° | 6.40 |

16
N#CC[C@H](F)COC(F)(F)F conformer 1, 0.00 kJ/mol
N 0.9118 -2.3754 2.0072
C 1.2910 -1.4485 1.4303
C 1.7361 -0.2978 0.6488
C 1.1091 -0.3108 -0.7399
F 1.6276 0.7697 -1.4274
C -0.3949 -0.2221 -0.7326
O -0.7587 0.8720 0.1141
C -2.0614 1.1930 0.0927
F -2.2606 2.1666 0.9579
F -2.4604 1.6075 -1.1131
F -2.8427 0.1608 0.4223
H 2.8190 -0.3268 0.5480
H 1.4583 0.6208 1.1612
H 1.3940 -1.2153 -1.2792
H -0.8191 -1.1478 -0.3434
H -0.7491 -0.0459 -1.7469

16
N#CC[C@H](F)COC(F)(F)F conformer 2, 3.79 kJ/mol
N -0.5469 0.5598 -3.3651
C 0.1869 0.6006 -2.4737
C 1.0821 0.6334 -1.3179
C 0.8691 -0.5565 -0.3966
F 1.1947 -1.7164 -1.0751
C -0.5648 -0.7178 0.0695
O -0.9737 0.4682 0.7657
C -0.9811 0.3763 2.1029
F -1.8469 -0.5356 2.5476
F 0.2189 0.0333 2.5954
F -1.3139 1.5509 2.5964
H 0.9054 1.5528 -0.7612
H 2.1143 0.6352 -1.6630
H 1.5402 -0.4673 0.4567
H -1.2280 -0.8209 -0.7855
H -0.6562 -1.5961 0.7038

16
N#CC[C@H](F)COC(F)(F)F conformer 3, 3.97 kJ/mol
N -2.5740 2.3559 -0.2143
C -1.6087 2.1340 0.3810
C -0.3925 1.8021 1.1187
C -0.1134 0.3038 1.0899
F 0.9455 0.0747 1.9470
C 0.2571 -0.1781 -0.2866
O 0.3047 -1.6043 -0.2260
C 0.7487 -2.2001 -1.3423
F 0.6987 -3.5036 -1.1635
F 0.0106 -1.8868 -2.4122
F 2.0077 -1.8587 -1.6337
H 0.4503 2.3485 0.6956
H -0.5058 2.1123 2.1556
H -0.9695 -0.2570 1.4644
H 1.2344 0.2192 -0.5622
H -0.4937 0.1381 -1.0114

16
N#CC[C@H](F)COC(F)(F)F conformer 4, 4.69 kJ/mol
N -3.2101 1.5529 2.1693
C -2.2578 1.0059 1.8108
C -1.0523 0.3276 1.3405
C -1.1457 -0.0316 -0.1313
F -2.1421 -0.9726 -0.3026
C 0.1300 -0.6584 -0.6494
O 1.1342 0.3570 -0.5610
C 2.3399 0.0043 -1.0371
F 2.8510 -1.0447 -0.3866
F 2.2964 -0.3263 -2.3291
F 3.1551 1.0282 -0.8905
H -0.1942 0.9805 1.4947
H -0.9008 -0.5810 1.9230
H -1.4036 0.8441 -0.7263
H -0.0085 -0.9670 -1.6835
H 0.4084 -1.5187 -0.0409

**N#CC[C@H](F)Oc1ccccc1**

| conformer | shape | ΔE (kJ/mol) |
| --- | --- | --- |
| 1 | C2-C3-C4-F5 -174°; C3-C4-O6-C7 -161°; C4-O6-C7-C8 156° | 0.00 |
| 2 | C2-C3-C4-F5 -63°; C3-C4-O6-C7 -163°; C4-O6-C7-C8 160° | 1.42 |
| 3 | C2-C3-C4-F5 64°; C3-C4-O6-C7 -163°; C4-O6-C7-C8 161° | 5.05 |
| 4 | C2-C3-C4-F5 -177°; C3-C4-O6-C7 46°; C4-O6-C7-C8 -112° | 6.20 |
| 5 | C2-C3-C4-F5 -65°; C3-C4-O6-C7 47°; C4-O6-C7-C8 -119° | 10.61 |

**N#CC[C@H](F)c1ccc(C(F)(F)F)cc1**

| conformer | shape | ΔE (kJ/mol) |
| --- | --- | --- |
| 1 | C2-C3-C4-F5 -172°; C3-C4-C6-C7 -84°; C8-C9-C10-F11 -150° | 0.00 |
| 2 | C2-C3-C4-F5 -63°; C3-C4-C6-C7 -83°; C8-C9-C10-F11 -87° | 2.87 |

**N#CCC[C@H](F)Oc1ccccc1**

| conformer | shape | ΔE (kJ/mol) |
| --- | --- | --- |
| 1 | C2-C3-C4-C5 62°; C3-C4-C5-F6 -178°; C4-C5-O7-C8 -164°; C5-O7-C8-C9 -19° | 0.00 |
| 2 | C2-C3-C4-C5 -178°; C3-C4-C5-F6 63°; C4-C5-O7-C8 -164°; C5-O7-C8-C9 -19° | 0.21 |
| 3 | C2-C3-C4-C5 -62°; C3-C4-C5-F6 -57°; C4-C5-O7-C8 -164°; C5-O7-C8-C9 -17° | 0.41 |
| 4 | C2-C3-C4-C5 178°; C3-C4-C5-F6 -178°; C4-C5-O7-C8 -164°; C5-O7-C8-C9 161° | 2.72 |
| 5 | C2-C3-C4-C5 180°; C3-C4-C5-F6 -57°; C4-C5-O7-C8 -164°; C5-O7-C8-C9 -18° | 3.43 |